Bond strengths of O=CC1CCCCC1O (computed, isolated molecules, 298.15 K, from a machine-learned potential, ±0.5 kcal/mol)

bond	radicals formed	bond dissociation enthalpy (kcal/mol)
O-H	[O]C1CCCCC1C=O + [H]	107.9
C-H	O=CC1CCC[CH]C1O + [H]	100.2
C-H	O=CC1C[CH]CCC1O + [H]	99.6
C-H	O=CC1[CH]CCCC1O + [H]	99.1
C-H	O=CC1CC[CH]CC1O + [H]	99.1
C-O	O=CC1[CH]CCCC1 + [OH]	98.1
C-H	O=CC1CCCC[C]1O + [H]	93.9
C-H	O=[C]C1CCCCC1O + [H]	89.8
C-H	O=C[C]1CCCCC1O + [H]	88.9
C-C	[CH]=O + OC1[CH]CCCC1	85.3